Calculated geometry (gas phase, Å, at the energy minimum)

O=C(O)C/C(=N\O)c1ccc([N+](=O)[O-])cc1, C9H8N2O5

24
C9H8N2O5
O 0.4760 0.9335 -2.9690
C 1.4692 1.3258 -2.4189
O 2.3347 2.1873 -2.9819
C 1.8849 0.9737 -1.0119
C 1.2896 -0.3252 -0.5530
N 1.7969 -1.4608 -0.8643
O 2.9217 -1.3067 -1.6748
C 0.0797 -0.3564 0.2907
C -0.1343 -1.4103 1.1848
C -1.2736 -1.4454 1.9716
C -2.1936 -0.4138 1.8533
N -3.3978 -0.4387 2.6928
O -4.1801 0.4944 2.5885
O -3.5430 -1.3904 3.4456
C -2.0149 0.6409 0.9743
C -0.8680 0.6642 0.1929
H 1.9859 2.3916 -3.8591
H 2.9699 0.9221 -0.9704
H 1.5638 1.7890 -0.3635
H 3.1779 -2.2155 -1.8476
H 0.6026 -2.1958 1.2584
H -1.4540 -2.2439 2.6733
H -2.7622 1.4151 0.9073
H -0.7313 1.4653 -0.5191

Rotational constants (GHz): 1.271, 0.243, 0.212

C[S@@](=O)/C=C/C[C@@H]1CO1, C6H10O2S

19
C6H10O2S
C 0.0247 0.6689 -3.2687
S 0.9925 1.5526 -2.0364
O 0.3297 2.8609 -1.8293
C 0.5493 0.5094 -0.6720
C -0.0830 1.0447 0.3691
C -0.4575 0.3004 1.6164
C -0.3608 -1.1885 1.4823
C 0.0996 -2.0379 2.5770
O 0.9603 -1.7406 1.4730
H 0.3707 -0.3616 -3.3284
H -1.0219 0.7178 -2.9772
H 0.1840 1.1736 -4.2181
H 0.8979 -0.5151 -0.7185
H -0.3320 2.0992 0.3106
H -1.4805 0.5639 1.8961
H 0.1845 0.6319 2.4365
H -1.0167 -1.6353 0.7416
H 0.3889 -1.5774 3.5133
H -0.2298 -3.0670 2.6327

Rotational constants (GHz): 3.519, 0.607, 0.560

C[S@@](=O)/C=C/C[C@H]1CO1, C6H10O2S

19
C6H10O2S
C 0.1113 3.0280 -2.0534
S -0.4401 2.6319 -0.3875
O -1.8536 2.2058 -0.4969
C 0.5417 1.1627 -0.2119
C -0.0629 -0.0111 -0.0506
C 0.6504 -1.3058 0.1845
C 0.3028 -1.8713 1.5360
C -0.8206 -2.7887 1.7050
O 0.5288 -3.2683 1.7094
H -0.1640 2.2022 -2.7055
H 1.1881 3.1884 -2.0520
H -0.4031 3.9391 -2.3475
H 1.6160 1.3035 -0.1801
H -1.1486 -0.0206 -0.0734
H 0.3562 -2.0382 -0.5697
H 1.7302 -1.1687 0.1119
H 0.5966 -1.2680 2.3888
H -1.3290 -2.8488 2.6578
H -1.4002 -3.0723 0.8350

Rotational constants (GHz): 4.260, 0.508, 0.478

C[S@@](=O)/C=C\C[C@@H]1CO1, C6H10O2S

19
C6H10O2S
C 1.7814 0.0655 1.8087
S 2.0480 -0.3191 0.0745
O 3.3498 -1.0237 -0.0125
C 0.8034 -1.5840 -0.0210
C -0.3377 -1.4640 -0.7003
C -0.8046 -0.2180 -1.3926
C -1.7553 0.5590 -0.5203
C -1.7156 2.0179 -0.4698
O -1.1484 1.2307 0.5855
H 0.7918 0.5036 1.9189
H 1.8881 -0.8495 2.3881
H 2.5550 0.7772 2.0872
H 1.0998 -2.5043 0.4702
H -1.0071 -2.3174 -0.7193
H -1.3112 -0.4779 -2.3239
H 0.0438 0.4228 -1.6313
H -2.6878 0.0662 -0.2659
H -0.9914 2.5415 -1.0810
H -2.6021 2.5735 -0.1949

Rotational constants (GHz): 2.567, 0.855, 0.737

COC(=O)C/C(=N/CCCl)OC, C7H12ClNO3

24
C7H12ClNO3
C 2.7968 -1.9551 -2.3504
O 1.4173 -1.5859 -2.2219
C 1.0860 -1.0903 -1.0237
O 1.8594 -0.9687 -0.1093
C -0.3778 -0.7228 -0.9913
C -0.7420 0.1098 0.2039
N -0.8870 1.3596 0.0594
C -1.2269 2.1253 1.2477
C -1.3204 3.5805 0.8466
Cl -1.7375 4.5856 2.2624
O -0.9346 -0.4724 1.4095
C -0.6971 -1.8672 1.5764
H 3.4298 -1.0817 -2.2196
H 2.8972 -2.3565 -3.3514
H 3.0586 -2.7021 -1.6059
H -0.6040 -0.1388 -1.8784
H -0.9593 -1.6431 -1.0482
H -2.1781 1.7939 1.6694
H -0.4717 1.9996 2.0261
H -2.0950 3.7327 0.1020
H -0.3727 3.9417 0.4607
H -0.9351 -2.0772 2.6134
H -1.3516 -2.4601 0.9384
H 0.3458 -2.1068 1.3844

Rotational constants (GHz): 1.639, 0.288, 0.263

C[Si](C)(C)[C@@H]1N[C@H]1c1ccc(N)cc1, C11H18N2Si

32
C11H18N2Si
C -0.4264 4.1111 0.2578
Si 0.3088 2.5157 0.8896
C 2.1436 2.4790 0.5493
C -0.0105 2.3618 2.7266
C -0.4996 1.0780 0.0188
N -1.7656 0.4701 0.5108
C -0.5214 -0.2929 0.6184
C -0.3884 -1.5030 -0.2304
C -1.2207 -1.7134 -1.3289
C -1.0622 -2.8287 -2.1375
C -0.0654 -3.7692 -1.8674
N 0.1317 -4.8631 -2.7185
C 0.7671 -3.5638 -0.7679
C 0.6014 -2.4444 0.0382
H -1.5011 4.1481 0.4407
H 0.0274 4.9760 0.7441
H -0.2692 4.2133 -0.8170
H 2.5953 1.5613 0.9278
H 2.3437 2.5302 -0.5218
H 2.6475 3.3231 1.0225
H -1.0719 2.4436 2.9668
H 0.3577 1.4184 3.1321
H 0.5016 3.1662 3.2571
H -0.4681 1.0747 -1.0681
H -1.9977 0.8560 1.4200
H -0.0916 -0.3917 1.6098
H -2.0080 -1.0000 -1.5320
H -1.7181 -2.9778 -2.9860
H -0.6912 -5.1318 -3.2317
H 0.5503 -5.6603 -2.2686
H 1.5462 -4.2814 -0.5450
H 1.2549 -2.3050 0.8907

Rotational constants (GHz): 1.539, 0.251, 0.243